Computed isomers (isolated molecules, 298.15 K):

**C7H11NS (±1.7 kJ/mol)**

isomer	relative enthalpy (kJ/mol)
C=C[C@@]12CNC[C@@H]1SC2	138.2
CSC1(C#N)CCCC1	32.9
CC(C)(C)c1cnsc1	9.0
CC(C)(C)c1ccsn1	0.0

**C15H12N2 (±1.1 kJ/mol)**

isomer	relative enthalpy (kJ/mol)
N#Cc1ccc([C@@H]2N[C@H]2c2ccccc2)cc1	5.4
N#Cc1ccc([C@@H]2N[C@@H]2c2ccccc2)cc1	0.0

**C7H13NO2 (±0.8 kJ/mol)**

isomer	relative enthalpy (kJ/mol)
C=C(COC)CO/C=C/N	17.8
C=C(COC)CO/C=C\N	0.0

**C8H13NO3 (±0.9 kJ/mol)**

isomer	relative enthalpy (kJ/mol)
C=C[C@@H](CO)OC/C=C\C(N)=O	9.7
C=C[C@@H](CO)OC/C=C/C(N)=O	0.0

**C15H17N5O4 (±4 kJ/mol)**

isomer	relative enthalpy (kJ/mol)
C#C[C@@]1(O)[C@H]([N+](=O)[O-])[C@@H](CCO)CC[C@@]1(C#Cn1ncnn1)C=C	790.4
C#C[C@@H](NC(=O)[C@@H]1N[C@H]1O)Oc1cc(OCC)c2c(c1)nnn2C	337.3
O=C(N[C@@H]1CCC[C@@H]([C@@H](O)[N+](=O)[O-])C1)c1ccnc2nccnc12	132.8
CC(C)(C)OCc1cc(C(N)=O)nc(OC(=O)c2cccnn2)n1	0.0

**C8H16NP (±1.9 kJ/mol)**

isomer	relative enthalpy (kJ/mol)
C#CC[C@@H](CN)CP(C)C	76.6
CP(C)[C@@]12CCNC[C@@H]1C2	0.0

**C4H11BO4Si (±1.9 kJ/mol)**

isomer	relative enthalpy (kJ/mol)
CC(=O)O[C@@H](C[SiH3])B(O)O	87.5
CC(=O)C[SiH2]OCB(O)O	0.0

**C7H12FNO (±0.8 kJ/mol)**

isomer	relative enthalpy (kJ/mol)
NC(=O)[C@H]1CC[C@@H](F)CC1	2.4
NC(=O)[C@H]1CC[C@H](F)CC1	0.0